## Tautomeric equilibria, computed (gas phase, 298.15 K, ±0.6 kcal/mol)

| tautomer A | tautomer B | ΔH (A to B) (kcal/mol) | ΔG (A to B) (kcal/mol) |
| --- | --- | --- | --- |
| C=C(O)C=CCC(O)=CS(C)(=O)=O | CC(=O)CC=CC(=O)CS(C)(=O)=O | -14.3 | -15.2 |
| CC(=O)CC=CC(O)=CS(C)(=O)=O | CC(=O)CC=CC(=O)CS(C)(=O)=O | -3.2 | -3.0 |
| CC(O)=CC=CC(=O)CS(C)(=O)=O | CC(=O)CC=CC(=O)CS(C)(=O)=O | -2.5 | -3.3 |
| C=C(O)C=CCC(=O)CS(C)(=O)=O | CC(=O)CC=CC(=O)CS(C)(=O)=O | -10.7 | -11.0 |